Computed enthalpies of isomers (isolated molecules, 298.15 K)

**C13H17N5O2S2 (±4 kJ/mol)**

isomer                                                   relative enthalpy (kJ/mol)
N#Cc1nnncc1NS(=O)(=O)[C@@H]1SCC[C@H]2CCCC[C@@H]21        290
CC(=O)[C@@H]1[C@@H](NC(=O)c2cncc(N)n2)S[C@H]2SCC[C@]21N  0
CCOc1nccnc1NC(=O)c1nc(C)sc1N(C)CS                        98

**C7H14N2O (±0.8 kJ/mol)**

isomer                       relative enthalpy (kJ/mol)
CC[C@@H]1C[C@@H](/C=N/O)CN1  1
CC[C@@H]1C[C@H](/C=N/O)CN1   0
CC[C@@H]1C[C@H](/C=N\O)CN1   1
CC[C@@H]1C[C@@H](/C=N\O)CN1  5

**C7H13O3P (±0.9 kJ/mol)**

isomer                      relative enthalpy (kJ/mol)
CC(=O)O/C=C/[C@@H](O)P(C)C  1
CC(=O)O/C=C\[C@@H](O)P(C)C  0

**C12H14O2S (±1 kJ/mol)**

isomer                                relative enthalpy (kJ/mol)
COc1ccc(C2=C[C@@H]([S@](C)=O)C2)cc1   0
COc1ccc(C2=C[C@@H]([S@@](C)=O)C2)cc1  1

**C11H19NO (±1 kJ/mol)**

isomer                               relative enthalpy (kJ/mol)
CC(=O)N[C@@H]1CCCC[C@H]2CC[C@@H]21   6
CC(=O)N[C@@H]1CCCC[C@H]2CC[C@H]21    0
CC(=O)N[C@@H]1CCCC[C@@H]2CC[C@@H]21  9
CC(=O)N[C@@H]1CCCC[C@@H]2CC[C@H]21   5

**C14H20N4O5S (±1.4 kJ/mol)**

isomer                                                     relative enthalpy (kJ/mol)
Cc1nocc1[C@@](CO)(NC(=O)[C@@H]1CSC[C@H](/C=N/O)C1)C(N)=O   3
Cc1nocc1[C@@](CO)(NC(=O)[C@@H]1CSC[C@@H](/C=N/O)C1)C(N)=O  0
Cc1nocc1[C@@](CO)(NC(=O)[C@@H]1CSC[C@H](/C=N\O)C1)C(N)=O   18
Cc1nocc1[C@@](CO)(NC(=O)[C@@H]1CSC[C@@H](/C=N\O)C1)C(N)=O  20

**C15H27N3O2S (±1.3 kJ/mol)**

isomer                                                      relative enthalpy (kJ/mol)
O=S(=O)(N[C@@]12CCC[C@@H]1NCC2)[C@H]1C[C@@H]2CCCC[C@@H]2N1  1
O=S(=O)(N[C@@]12CCC[C@@H]1NCC2)[C@H]1C[C@H]2CCCC[C@@H]2N1   3
O=S(=O)(N[C@@]12CCC[C@@H]1NCC2)[C@@H]1C[C@@H]2CCCC[C@H]2N1  0
O=S(=O)(N[C@@]12CCC[C@H]1NCC2)[C@H]1C[C@@H]2CCCC[C@H]2N1    32

**C8H18NO2P (±0.9 kJ/mol)**

isomer               relative enthalpy (kJ/mol)
CO/C(CP(C)C)=N\CCCO  17
CO/C(CP(C)C)=N/CCCO  0